Computed electron affinities of radicals (gas phase, 298.15 K, from a machine-learned potential, ±0.6 kcal/mol)

radical,anion,electron affinity (kcal/mol)
CC(C)(C)[CH]S(=O)(=O)NC[N+](=O)[O-],CC(C)(C)[CH-]S(=O)(=O)NC[N+](=O)[O-],56.1
CC(C)(C)CS(=O)(=O)[N]C[N+](=O)[O-],CC(C)(C)CS(=O)(=O)[N-]C[N+](=O)[O-],90.6
COc1nc(C([NH])=O)c[nH]1,COc1nc(C([NH-])=O)c[nH]1,61.7
COC1=NC(C(N)=O)=C[N]1,COc1nc(C(N)=O)c[n-]1,64.5
CSC[N]c1cccc(C(N)=O)c1,CSC[N-]c1cccc(C(N)=O)c1,53.0
CSCNc1cccc(C([NH])=O)c1,CSCNc1cccc(C([NH-])=O)c1,70.0
S=C([N]C1CCC1)NC1CO1,S=C([N-]C1CCC1)NC1CO1,69.6
S=C([N]C1CO1)NC1CCC1,S=C([N-]C1CO1)NC1CCC1,70.6
[C]#Cc1cccc(C=CCC=C)c1,[C-]#Cc1cccc(C=CCC=C)c1,74.5
O=C[CH]Sc1cccnn1,O=C[CH-]Sc1cccnn1,48.7
CN(C)CN(C)C(=O)[CH]C(C)(C)C,CN(C)CN(C)C(=O)[CH-]C(C)(C)C,39.5